Geometry, computed (gas phase, Å, at the energy minimum)

O=C(O)CNC(=O)NOc1ccccc1, C9H10N2O4

25
O=C(O)CNC(=O)NOc1ccccc1 C9H10N2O4
H 0.466 1.600 -4.657
H -1.642 0.592 -3.846
H -1.794 0.683 3.022
N -0.503 -0.329 1.703
C -0.817 0.198 3.001
C 1.655 0.720 -3.098
C -0.730 -0.412 -2.193
H -1.646 -0.853 -1.833
H 2.570 -0.293 -1.426
H -0.587 -2.964 0.024
O -0.036 1.755 4.579
O 1.180 1.506 2.710
O 0.584 -1.429 -0.393
H -0.843 -0.592 3.753
H 2.581 1.157 -3.442
N -0.647 -1.955 0.045
O -1.841 -2.151 1.965
H 0.304 0.040 1.227
C 0.227 1.210 3.383
C 0.467 0.970 -3.780
C 0.464 -0.646 -1.531
H 0.669 2.391 4.756
C -1.030 -1.512 1.324
C -0.715 0.403 -3.323
C 1.660 -0.088 -1.970

Rotational constants (GHz): 0.951, 0.319, 0.264

O=C(O)CNC(=O)Nc1ccc(C(F)(F)F)cc1, C10H9F3N2O3

27
O=C(O)CNC(=O)Nc1ccc(C(F)(F)F)cc1 C10H9F3N2O3
C 0.463 4.774 1.862
F 0.212 4.755 3.175
C 0.254 3.436 1.228
C 0.361 2.274 1.980
H 0.559 2.337 3.040
F -0.323 5.713 1.319
C -0.162 2.114 -0.731
H -0.217 -2.334 -2.047
C 0.207 1.025 1.392
C -0.356 -3.886 -0.681
C -0.008 3.353 -0.136
N -0.456 -2.508 -1.083
C -0.255 -1.540 -0.133
H 0.027 -6.508 -2.438
H -0.369 2.052 -1.792
C -0.057 0.941 0.024
H 0.468 -4.046 0.018
C -0.122 -4.728 -1.904
H -0.099 4.251 -0.728
N -0.215 -0.267 -0.663
F 1.727 5.206 1.717
O -0.147 -6.034 -1.614
H 0.283 0.126 1.978
O 0.074 -4.293 -3.010
H -0.440 -0.179 -1.638
O -0.149 -1.802 1.049
H -1.261 -4.232 -0.182

Rotational constants (GHz): 1.786, 0.117, 0.112

O=C(O)NC(=O)NC1CC1, C5H8N2O3

18
O=C(O)NC(=O)NC1CC1 C5H8N2O3
H 0.329 -2.890 1.901
N -1.528 1.265 -0.824
C -0.721 2.040 -1.596
H 0.788 0.710 -0.221
C 0.656 -0.791 1.289
H 0.028 -2.553 0.133
C 1.867 -1.597 0.931
H 2.597 -1.772 1.705
C 0.522 -2.261 1.046
H 0.559 -0.447 2.309
O -1.463 2.831 -2.392
C -1.160 0.304 0.149
O -2.038 -0.266 0.759
H -2.523 1.379 -0.919
N 0.164 0.106 0.293
H 2.269 -1.460 -0.061
H -0.836 3.352 -2.906
O 0.490 2.049 -1.596

Rotational constants (GHz): 2.932, 0.750, 0.621

O=C(O)NC(=O)NCO, C3H6N2O4

15
O=C(O)NC(=O)NCO C3H6N2O4
C -1.894 0.804 0.568
H 1.926 -1.219 -1.784
H -1.056 1.924 -0.918
H 1.951 -1.975 0.903
N 0.626 -0.507 0.350
H 2.683 -0.517 0.192
C 1.859 -1.227 0.123
O 1.886 -1.900 -1.105
O -1.881 -0.119 1.349
H -0.113 -0.868 0.934
H -3.601 1.351 1.058
O -2.930 1.650 0.434
O 1.097 0.933 -1.336
N -0.898 1.149 -0.297
C 0.346 0.520 -0.471

Rotational constants (GHz): 3.826, 0.911, 0.776

O=C(O)NC(=O)NCc1ccccc1, C9H10N2O3

24
O=C(O)NC(=O)NCc1ccccc1 C9H10N2O3
H -1.653 1.374 -1.218
H 2.612 2.252 1.650
O -0.312 1.996 2.819
C -0.646 0.974 -1.109
H 1.434 -0.704 -1.526
O 1.658 2.563 3.747
H -0.024 1.386 -1.900
N 1.625 2.070 1.586
C -0.676 -0.531 -1.190
C -1.871 -1.226 -1.028
C 0.506 -1.245 -1.399
C 1.203 1.692 0.291
C -0.712 -3.323 -1.273
C 0.878 2.189 2.716
H -2.791 -0.678 -0.869
H -0.679 1.478 0.988
C 0.486 -2.633 -1.438
H -0.726 -4.403 -1.307
N -0.112 1.461 0.153
C -1.892 -2.617 -1.069
O 2.039 1.619 -0.588
H 1.074 2.629 4.510
H 1.405 -3.179 -1.602
H -2.826 -3.146 -0.943

Rotational constants (GHz): 1.389, 0.339, 0.320

O=C(O)NC(=O)Nc1ccncc1, C7H7N3O3

20
O=C(O)NC(=O)Nc1ccncc1 C7H7N3O3
O 0.553 1.182 -2.749
C 2.236 -1.223 2.091
C -1.404 0.452 -0.637
N -0.115 0.163 -0.334
N -1.581 1.043 -1.907
C -0.448 -0.809 1.914
H 2.392 -0.359 0.134
C -0.641 1.365 -2.839
H 3.301 -1.396 2.182
C 0.355 -0.426 0.843
H -0.429 -1.688 3.862
C 0.175 -1.384 3.017
C 1.730 -0.641 0.942
H -0.514 2.135 -4.525
O -2.380 0.259 0.051
H -2.542 1.259 -2.115
O -1.225 1.930 -3.907
H -1.514 -0.663 1.893
H 0.565 0.401 -1.046
N 1.486 -1.599 3.131

Rotational constants (GHz): 2.187, 0.402, 0.339